Computed conformers (gas phase, atoms numbered as in the SMILES, hydrogens last, machine-learned potential, ±0.1 kcal/mol)

CC(=O)c1ccc(N(C)C)[nH]1:

| conformer | shape | ΔE (kcal/mol) |
| --- | --- | --- |
| 1 | C1-C2-C4-C5 1°; C6-C7-N8-C9 17° | 0.00 |
| 2 | C1-C2-C4-C5 -179°; C6-C7-N8-C9 -1° | 4.91 |

CC(=O)c1ccc(S)[nH]1:

| conformer | shape | ΔE (kcal/mol) |
| --- | --- | --- |
| 1 | C1-C2-C4-C5 1°; C6-C7-S8-H15 97° | 0.00 |
| 2 | C1-C2-C4-C5 180°; C6-C7-S8-H15 -92° | 3.93 |
| 3 | C1-C2-C4-C5 180°; C6-C7-S8-H15 1° | 6.32 |

CC(C)(C)c1ccc(C(N)=O)[nH]1:

| conformer | shape | ΔE (kcal/mol) |
| --- | --- | --- |
| 1 | C1-C2-C5-C6 1°; C7-C8-C9-N10 -1°; C8-C9-N10-H24 13° | 0.00 |
| 2 | C1-C2-C5-C6 180°; C7-C8-C9-N10 -1°; C8-C9-N10-H24 -15° | 0.60 |
| 3 | C1-C2-C5-C6 117°; C7-C8-C9-N10 162°; C8-C9-N10-H24 -36° | 4.94 |

CC(C)c1ccc(C(C)C)[nH]1:

| conformer | shape | ΔE (kcal/mol) |
| --- | --- | --- |
| 1 | C1-C2-C4-C5 -6°; C6-C7-C8-C9 -5° | 0.00 |
| 2 | C1-C2-C4-C5 -6°; C6-C7-C8-C9 111° | 0.21 |
| 3 | C1-C2-C4-C5 117°; C6-C7-C8-C9 117° | 0.38 |

CC(C)c1ccc(C(F)(F)F)[nH]1:

| conformer | shape | ΔE (kcal/mol) |
| --- | --- | --- |
| 1 | C1-C2-C4-C5 -117°; C6-C7-C8-F9 60° | 0.00 |
| 2 | C1-C2-C4-C5 61°; C6-C7-C8-F9 61° | 0.43 |

CC(C)c1ccc([N+](=O)[O-])[nH]1:

| conformer | shape | ΔE (kcal/mol) |
| --- | --- | --- |
| 1 | C1-C2-C4-C5 -118°; C6-C7-N8-O9 0° | 0.00 |
| 2 | C1-C2-C4-C5 62°; C6-C7-N8-O9 -180° | 0.42 |